Electron affinities of radicals (calculated, gas phase, 298.15 K, ±1.9 kJ/mol)

radical             anion                electron affinity (kJ/mol)
[NH]C1CCC1          [NH-]C1CCC1          86.2
N#C[C]1CCC1         N#C[C-]1CCC1         120.3
[NH]C1CCC1C(F)(F)F  [NH-]C1CCC1C(F)(F)F  130.0
NC(=O)[C]1CCC1N     NC(=O)[C-]1CCC1N     140.1
NC(=O)[C]1CCC1C=O   NC(=O)[C-]1CCC1C=O   178.3
NC1CCC1[S]          NC1CCC1[S-]          217.4
NC(=O)C1CC[C]1C=O   NC(=O)C1CC[C-]1C=O   220.5
[NH]C(=O)C1CCC1N    [NH-]C(=O)C1CCC1N    288.9
[NH]C(=O)C1CCC1C=O  [NH-]C(=O)C1CCC1C=O  310.1